Conformers (calculated, gas phase, atoms numbered as in the SMILES, hydrogens last, from a machine-learned potential, ±0.4 kJ/mol)

CS(=O)(=O)Oc1ccc(C2CC2)o1

{"conformer": "1", "shape": "C1-S2-O5-C6 86°; S2-O5-C6-C7 102°; C8-C9-C10-C11 -25°", "delta_e_kj_per_mol": 0.0}
{"conformer": "2", "shape": "C1-S2-O5-C6 87°; S2-O5-C6-C7 105°; C8-C9-C10-C11 -89°", "delta_e_kj_per_mol": 0.0}
{"conformer": "3", "shape": "C1-S2-O5-C6 65°; S2-O5-C6-C7 75°; C8-C9-C10-C11 145°", "delta_e_kj_per_mol": 0.3}
{"conformer": "4", "shape": "C1-S2-O5-C6 68°; S2-O5-C6-C7 74°; C8-C9-C10-C11 22°", "delta_e_kj_per_mol": 1.5}
{"conformer": "5", "shape": "C1-S2-O5-C6 167°; S2-O5-C6-C7 72°; C8-C9-C10-C11 91°", "delta_e_kj_per_mol": 5.9}

CS(=O)(=O)c1ccc(-c2ccco2)o1

{"conformer": "1", "shape": "C1-S2-C5-C6 -109°; C7-C8-C9-C10 -175°", "delta_e_kj_per_mol": 0.0}
{"conformer": "2", "shape": "C1-S2-C5-C6 116°; C7-C8-C9-C10 11°", "delta_e_kj_per_mol": 7.1}

CS(=O)(=O)c1ccc(C(F)F)o1

{"conformer": "1", "shape": "C1-S2-C5-C6 113°; C7-C8-C9-F10 7°", "delta_e_kj_per_mol": 0.0}
{"conformer": "2", "shape": "C1-S2-C5-C6 -116°; C7-C8-C9-F10 -123°", "delta_e_kj_per_mol": 3.3}